Heats of reaction (calculated, isolated molecules, 298.15 K, ±2 kJ/mol)

reaction	ΔH (kJ/mol)
N#CCC(=O)NO + ClCl -> N#CC(Cl)C(=O)NO + Cl	-79